# Conformers (computed, gas phase, atoms numbered as in the SMILES, hydrogens last, machine-learned potential, ±0.1 kcal/mol)

## Nc1csc(NO)c1

conformer: shape | relative energy (kcal/mol)
1: H9-N1-C2-C3 20°; S4-C5-N6-O7 -168°; C5-N6-O7-H13 -119° | 0.00
2: H9-N1-C2-C3 145°; S4-C5-N6-O7 -39°; C5-N6-O7-H13 124° | 0.12

## O=C[C@H]1C[C@H](S(=O)(=O)c2ccno2)C[C@@H]2CCNC[C@H]21

1: O1-C2-C3-C4 -10°; C4-C5-S6-O7 -50°; C5-S6-C9-C10 101°; C2 on C3 axial; S6 on C5 equatorial; C16 on C15 equatorial; C19 on C20 equatorial; C14 on C15 equatorial; C3 on C20 equatorial | 0.00
2: O1-C2-C3-C4 -115°; C4-C5-S6-O7 62°; C5-S6-C9-C10 121°; C2 on C3 axial; S6 on C5 equatorial; C16 on C15 equatorial; C19 on C20 equatorial; C14 on C15 equatorial; C3 on C20 equatorial | 0.50
3: O1-C2-C3-C4 -15°; C4-C5-S6-O7 -172°; C5-S6-C9-C10 114°; C2 on C3 axial; S6 on C5 equatorial; C16 on C15 equatorial; C19 on C20 equatorial; C14 on C15 equatorial; C3 on C20 equatorial | 0.61
4: O1-C2-C3-C4 -115°; C4-C5-S6-O7 180°; C5-S6-C9-C10 -112°; C2 on C3 axial; S6 on C5 equatorial; C16 on C15 equatorial; C19 on C20 equatorial; C14 on C15 equatorial; C3 on C20 equatorial | 0.67
5: O1-C2-C3-C4 -7°; C4-C5-S6-O7 177°; C5-S6-C9-C10 -118°; C2 on C3 axial; S6 on C5 equatorial; C16 on C15 equatorial; C19 on C20 equatorial; C14 on C15 equatorial; C3 on C20 equatorial | 0.98

## O=C[C@H]1C[C@H](S(=O)(=O)c2ccno2)C[C@@H]2CCNC[C@@H]21

1: O1-C2-C3-C4 -127°; C4-C5-S6-O7 67°; C5-S6-C9-C10 123° | 0.00
2: O1-C2-C3-C4 -123°; C4-C5-S6-O7 63°; C5-S6-C9-C10 -107° | 0.30
3: O1-C2-C3-C4 -120°; C4-C5-S6-O7 -180°; C5-S6-C9-C10 106° | 2.34
4: O1-C2-C3-C4 -124°; C4-C5-S6-O7 -178°; C5-S6-C9-C10 -116° | 2.38
5: O1-C2-C3-C4 -124°; C4-C5-S6-O7 -67°; C5-S6-C9-C10 -105° | 2.47

## O=C[C@H]1C[C@@H](S(=O)(=O)c2ccno2)C[C@H]2CCNC[C@H]21

1: O1-C2-C3-C4 -3°; C4-C5-S6-O7 72°; C5-S6-C9-C10 -124°; C2 on C3 equatorial; S6 on C5 equatorial; C16 on C15 equatorial; C19 on C20 axial; C14 on C15 axial; C3 on C20 equatorial | 0.00
2: O1-C2-C3-C4 -2°; C4-C5-S6-O7 -57°; C5-S6-C9-C10 -113°; C2 on C3 equatorial; S6 on C5 equatorial; C16 on C15 equatorial; C19 on C20 axial; C14 on C15 axial; C3 on C20 equatorial | 0.58
3: O1-C2-C3-C4 0°; C4-C5-S6-O7 -173°; C5-S6-C9-C10 -104°; C2 on C3 equatorial; S6 on C5 equatorial; C16 on C15 equatorial; C19 on C20 axial; C14 on C15 axial; C3 on C20 equatorial | 0.70
4: O1-C2-C3-C4 -143°; C4-C5-S6-O7 72°; C5-S6-C9-C10 -122°; C2 on C3 equatorial; S6 on C5 equatorial; C16 on C15 equatorial; C19 on C20 axial; C14 on C15 axial; C3 on C20 equatorial | 0.86
5: O1-C2-C3-C4 -143°; C4-C5-S6-O7 -40°; C5-S6-C9-C10 116°; C2 on C3 equatorial; S6 on C5 equatorial; C16 on C15 equatorial; C19 on C20 axial; C14 on C15 axial; C3 on C20 equatorial | 0.99

## C#CS[C@H]1C[C@]1(F)C(=O)OC

1: C2-S3-C4-C5 -150°; C5-C6-C8-O9 -32°; C6-C8-O10-C11 179° | 0.00
2: C2-S3-C4-C5 71°; C5-C6-C8-O9 -33°; C6-C8-O10-C11 180° | 0.64
3: C2-S3-C4-C5 -4°; C5-C6-C8-O9 -34°; C6-C8-O10-C11 180° | 1.13

## C#CS[C@H]1C[C@@]1(F)C(=O)OC

1: C2-S3-C4-C5 -140°; C5-C6-C8-O9 15°; C6-C8-O10-C11 -177° | 0.00
2: C2-S3-C4-C5 58°; C5-C6-C8-O9 14°; C6-C8-O10-C11 -180° | 1.17
3: C2-S3-C4-C5 68°; C5-C6-C8-O9 15°; C6-C8-O10-C11 -179° | 1.21